Computed forces (±0.009 eV/Å), one bond to hydrogen stretched or pressed. Atoms in the order of the SMILES, hydrogens last

molecule,bond,relaxed length (Å),length (Å),"force on H, away from its neighbour (eV/Å)",energy above the relaxed shape (eV)
C#CC[C@@H]1C=CCC[C@H]1C(C)C,C3–H15,1.092,1.200,-2.574,0.155
CC(=O)O/C(=C/C1CC1)C1CC1,C6–H16,1.084,0.954,6.601,0.379
CS(=O)(=O)CC(O)(O)Oc1ccccc1,O7–H21,0.971,0.854,8.429,0.427
C#C[C@@H](O)/C=C/F,O4–H10,0.961,1.153,-5.146,0.614
NC(=O)C(=O)/C=C\[C@@H](O)CCO,N1–H13,1.004,1.103,-3.439,0.192
CC#C[C@@H]1COO1,C1–H8,1.088,1.196,-2.648,0.159